## Bond dissociation enthalpy by substituent, computed (isolated molecules, 298.15 K, ±0.02 eV)

substituent: molecule, product, bond dissociation enthalpy (eV)
- benzyl: CC(C)c1cc(Cc2ccccc2)ccn1, CC(C)c1cc(Cc2ccccc2)c[c]n1 + [H], 4.624
- cyclopropyl: CC(C)c1cc(C2CC2)ccn1, CC(C)c1cc(C2CC2)c[c]n1 + [H], 4.628
- amino: CC(C)c1cc(N)ccn1, CC(C)c1cc(N)c[c]n1 + [H], 4.630
- aminomethyl: CC(C)c1cc(CN)ccn1, CC(C)c1cc(CN)c[c]n1 + [H], 4.631
- hydroxymethyl: CC(C)c1cc(CO)ccn1, CC(C)c1cc(CO)c[c]n1 + [H], 4.632
- phenyl: CC(C)c1cc(-c2ccccc2)ccn1, CC(C)c1cc(-c2ccccc2)c[c]n1 + [H], 4.636
- bromo: CC(C)c1cc(Br)ccn1, CC(C)c1cc(Br)c[c]n1 + [H], 4.637
- methoxycarbonyl: COC(=O)c1ccnc(C(C)C)c1, COC(=O)c1c[c]nc(C(C)C)c1 + [H], 4.648

- methoxy: CONC(=O)NBr, CO[N]C(=O)NBr + [H], 3.771
- trifluoromethoxy: O=C(NBr)NOC(F)(F)F, O=C([N]OC(F)(F)F)NBr + [H], 3.988
- vinyl: C=CNC(=O)NBr, C=C[N]C(=O)NBr + [H], 4.006
- 4-chlorophenyl: O=C(NBr)Nc1ccc(Cl)cc1, O=C([N]c1ccc(Cl)cc1)NBr + [H], 4.076
- 4-cyanophenyl: N#Cc1ccc(NC(=O)NBr)cc1, N#Cc1ccc([N]C(=O)NBr)cc1 + [H], 4.143
- hydroxymethyl: O=C(NBr)NCO, O=C([N]CO)NBr + [H], 4.636
- chloromethyl: O=C(NBr)NCCl, O=C([N]CCl)NBr + [H], 4.678
- H: NC(=O)NBr, [NH]C(=O)NBr + [H], 4.809

- H: Cc1cccc(C(C)C)c1, Cc1cc[c]c(C(C)C)c1 + [H], 4.867
- methoxymethyl: COCCc1cccc(C(C)C)c1, COCCc1cc[c]c(C(C)C)c1 + [H], 4.868
- propargyl: C#CCCc1cccc(C(C)C)c1, C#CCCc1cc[c]c(C(C)C)c1 + [H], 4.868
- mercapto: CC(C)c1cccc(CS)c1, CC(C)c1[c]ccc(CS)c1 + [H], 4.869
- chloro: CC(C)c1cccc(CCl)c1, CC(C)c1[c]ccc(CCl)c1 + [H], 4.869
- aminomethyl: CC(C)c1cccc(CCN)c1, CC(C)c1[c]ccc(CCN)c1 + [H], 4.871
- trifluoromethyl: CC(C)c1cccc(CC(F)(F)F)c1, CC(C)c1[c]ccc(CC(F)(F)F)c1 + [H], 4.871
- benzyl: CC(C)c1cccc(CCc2ccccc2)c1, CC(C)c1[c]ccc(CCc2ccccc2)c1 + [H], 4.875